Computed tautomers (isolated molecules, 298.15 K, ±0.02 eV)

{"tautomer_a": "O=C(C[N+](=O)[O-])OC[N+](=O)[O-]", "tautomer_b": "O=C(C=[N+]([O-])O)OC[N+](=O)[O-]", "delta_h_a_to_b_ev": 0.227, "delta_g_a_to_b_ev": 0.281}
{"tautomer_a": "O=C(C[N+](=O)[O-])OC[N+](=O)[O-]", "tautomer_b": "[O-][N+](O)=C=C(O)OC=[N+]([O-])O", "delta_h_a_to_b_ev": 3.241, "delta_g_a_to_b_ev": 3.224}
{"tautomer_a": "O=C(C[N+](=O)[O-])OC[N+](=O)[O-]", "tautomer_b": "O=[N+]([O-])COC(O)=C=[N+]([O-])O", "delta_h_a_to_b_ev": 2.546, "delta_g_a_to_b_ev": 2.531}
{"tautomer_a": "O=C(C[N+](=O)[O-])OC[N+](=O)[O-]", "tautomer_b": "O=[N+]([O-])C=C(O)OC=[N+]([O-])O", "delta_h_a_to_b_ev": 1.174, "delta_g_a_to_b_ev": 1.216}
{"tautomer_a": "O=C(Cc1ccc([N+](=O)[O-])cc1)OCC1CO1", "tautomer_b": "O=[N+]([O-])c1ccc(C=C(O)OCC2CO2)cc1", "delta_h_a_to_b_ev": 0.881, "delta_g_a_to_b_ev": 0.884}
{"tautomer_a": "O=C(Cc1ccccc1)OCBr", "tautomer_b": "OC(=Cc1ccccc1)OCBr", "delta_h_a_to_b_ev": 0.938, "delta_g_a_to_b_ev": 0.936}
{"tautomer_a": "O=C(Cc1ccccc1)OCC(F)(F)F", "tautomer_b": "OC(=Cc1ccccc1)OCC(F)(F)F", "delta_h_a_to_b_ev": 0.977, "delta_g_a_to_b_ev": 0.976}